Enthalpies of isomers of C10H16O, calculated (gas phase, 298.15 K, from a machine-learned potential, ±0.9 kJ/mol)

| isomer | enthalpy above the lowest of these (kJ/mol) |
| --- | --- |
| C1CC1[C@@H]1CC[C@@H]([C@H]2CO2)C1 | 0.4 |
| C1CC1[C@@H]1CC[C@H]([C@@H]2CO2)C1 | 1.6 |
| C1CC1[C@@H]1CC[C@H]([C@H]2CO2)C1 | 0.0 |
| C1CC1[C@@H]1CC[C@@H]([C@@H]2CO2)C1 | 0.1 |